# Reaction enthalpies from bond strengths (computed, isolated molecules, 298.15 K, bond dissociation enthalpies in kJ/mol, from a machine-learned potential, ±2 kJ/mol)

c1cncc(C2CO2)c1 + N -> NC1CO1 + c1ccncc1; broken C-C in c1cncc(C2CO2)c1 460.0, N-H in N 448.6; formed C-N in NC1CO1 407.9, C-H in c1ccncc1 473.3; ΔH 908.6 - 881.2 = 27.4 kJ/mol

C#Cc1ccc(C)[nH]1 + [H][H] -> C#Cc1ccc[nH]1 + C; broken C-C in C#Cc1ccc(C)[nH]1 466.0, H-H in [H][H] 435.4; formed C-H in C#Cc1ccc[nH]1 501.4, C-H in C 438.0; ΔH 901.4 - 939.4 = -38.0 kJ/mol

C#Cc1ccc(F)[nH]1 + Cl -> C#CCl + Fc1ccc[nH]1; broken C-C in C#Cc1ccc(F)[nH]1 620.5, Cl-H in Cl 431.1; formed C-Cl in C#CCl 458.6, C-H in Fc1ccc[nH]1 503.6; ΔH 1051.6 - 962.2 = 89.4 kJ/mol

C#Cc1ccc(S)[nH]1 + OO -> C#CO + Oc1ccc(S)[nH]1; broken C-C in C#Cc1ccc(S)[nH]1 615.9, O-O in OO 209.5; formed C-O in C#CO 512.3, C-O in Oc1ccc(S)[nH]1 483.1; ΔH 825.4 - 995.4 = -170.0 kJ/mol